Calculated positions (Å), a relaxed molecule. Atoms in the order of the SMILES, hydrogens last

C#CC/C=C\N(C)CCl

Positions:
C1 1.115 -2.021 -2.571
C2 0.675 -2.033 -1.448
C3 0.140 -2.008 -0.083
C4 0.886 -1.062 0.825
C5 0.746 0.261 0.997
N6 -0.061 1.202 0.360
C7 -0.410 2.373 1.147
C8 -0.986 0.845 -0.625
Cl9 -2.589 0.195 0.045
H10 1.506 -2.022 -3.557
H11 -0.922 -1.767 -0.119
H12 0.210 -3.013 0.333
H13 1.678 -1.506 1.412
H14 1.392 0.728 1.728
H15 0.474 2.731 1.670
H16 -0.763 3.157 0.481
H17 -1.193 2.154 1.876
H18 -0.608 0.068 -1.276
H19 -1.292 1.717 -1.192